# Computed conformers (isolated molecules, atoms numbered as in the SMILES, hydrogens last, machine-learned potential, ±0.004 eV)

## C1C[C@H]2CCC[C@]23CCNCN[C@@H]3C1

| conformer | shape | energy above the lowest (eV) |
| --- | --- | --- |
| 1 | C4 on C3 equatorial; C6 on C7 axial; C8 on C7 equatorial; N12 on C13 axial | 0.000 |
| 2 | C4 on C3 equatorial; C6 on C7 axial; C8 on C7 equatorial; N12 on C13 axial | 0.142 |
| 3 | differs in other angles | 0.207 |
| 4 | C4 on C3 axial; C6 on C7 equatorial; C8 on C7 axial; N12 on C13 equatorial | 0.266 |
| 5 | differs in other angles | 0.352 |

## C1C[C@H]2CCC[C@@]23CCNCN[C@H]3C1

| conformer | shape | energy above the lowest (eV) |
| --- | --- | --- |
| 1 | C4 on C3 equatorial; C6 on C7 equatorial; C8 on C7 axial; N12 on C13 equatorial | 0.000 |
| 2 | C4 on C3 equatorial; C6 on C7 equatorial; C8 on C7 axial; N12 on C13 equatorial | 0.032 |
| 3 | C4 on C3 equatorial; C6 on C7 equatorial; C8 on C7 axial; N12 on C13 equatorial | 0.045 |
| 4 | C4 on C3 equatorial; C6 on C7 equatorial; C8 on C7 axial; N12 on C13 equatorial | 0.089 |
| 5 | differs in other angles | 0.169 |

## C1C[C@H]2CCC[C@]23CCS[C@H]3C1

| conformer | shape | energy above the lowest (eV) |
| --- | --- | --- |
| 1 | C4 on C3 equatorial; C6 on C7 axial; C8 on C7 equatorial; S10 on C11 equatorial | 0.000 |
| 2 | differs in other angles | 0.126 |
| 3 | differs in other angles | 0.194 |

## C1C[C@H]2CCC[C@]23CCS[C@@H]3C1

| conformer | shape | energy above the lowest (eV) |
| --- | --- | --- |
| 1 | C4 on C3 axial; C6 on C7 equatorial; C8 on C7 axial; S10 on C11 equatorial | 0.000 |
| 2 | differs in other angles | 0.115 |
| 3 | differs in other angles | 0.152 |
| 4 | differs in other angles | 0.237 |

## C1C[C@H]2CCC[C@]23CCSC[C@H]3C1

| conformer | shape | energy above the lowest (eV) |
| --- | --- | --- |
| 1 | C4 on C3 equatorial; C6 on C7 axial; C8 on C7 equatorial; C11 on C12 equatorial; C6 on C7 axial; C3 on C7 equatorial; C13 on C12 equatorial | 0.000 |
| 2 | differs in other angles | 0.187 |
| 3 | differs in other angles | 0.331 |

## C1C[C@H]2CCC[C@]23CCSC[C@@H]3C1

| conformer | shape | energy above the lowest (eV) |
| --- | --- | --- |
| 1 | differs in other angles | 0.000 |
| 2 | differs in other angles | 0.055 |
| 3 | differs in other angles | 0.178 |
| 4 | differs in other angles | 0.193 |